**Computed enthalpies of isomers (gas phase, 298.15 K)**

C13H16F3NO4 (±0.3 kcal/mol):

{"isomer": "CO[C@@]1(O)Cc2c(OC(F)(F)F)cnc(C)c2[C@@H]1CCO", "relative_enthalpy_kcal_per_mol": 0.0}
{"isomer": "CO[C@@]1(O)Cc2c(OC(F)(F)F)cnc(C)c2[C@H]1CCO", "relative_enthalpy_kcal_per_mol": 1.8}

C6H11NS2 (±0.19 kcal/mol):

{"isomer": "C1N[C@@H]2SCC[C@@H]2CS1", "relative_enthalpy_kcal_per_mol": 0.0}
{"isomer": "C1N[C@@H]2SCC[C@H]2CS1", "relative_enthalpy_kcal_per_mol": 4.1}

C9H15N2O3PS2 (±0.3 kcal/mol):

{"isomer": "CP(C)[C@@]1(C(N)=O)NC[C@@H]2[C@@H](O)S[C@]2(C=O)S1", "relative_enthalpy_kcal_per_mol": 0.0}
{"isomer": "CP(C)[C@@]1(C(N)=O)NC[C@H]2[C@@H](O)S[C@@]2(C=O)S1", "relative_enthalpy_kcal_per_mol": 1.9}
{"isomer": "CP(C)[C@@]1(C(N)=O)NC[C@@H]2[C@H](O)S[C@@]2(C=O)S1", "relative_enthalpy_kcal_per_mol": 9.1}
{"isomer": "CP(C)[C@@]1(C(N)=O)NC[C@@H]2[C@@H](O)S[C@@]2(C=O)S1", "relative_enthalpy_kcal_per_mol": 9.4}

C10H9NO4 (±0.2 kcal/mol):

{"isomer": "C/C(=C\\C(=O)O)c1ccc([N+](=O)[O-])cc1", "relative_enthalpy_kcal_per_mol": 0.0}
{"isomer": "C/C(=C/C(=O)O)c1ccc([N+](=O)[O-])cc1", "relative_enthalpy_kcal_per_mol": 1.6}

C9H13N (±0.5 kcal/mol):

{"isomer": "C=C[C@@H]1CCCC[C@@H]1C#N", "relative_enthalpy_kcal_per_mol": 0.0}
{"isomer": "C=C[C@@H]1CCC[C@@H](C#N)C1", "relative_enthalpy_kcal_per_mol": 0.0}
{"isomer": "N#C[C@@H]1CCC[C@H]1C1CC1", "relative_enthalpy_kcal_per_mol": 11.2}

C12H14N2O2 (±0.7 kcal/mol):

{"isomer": "N[C@@H]1C=CCC[C@H]1c1ccc([N+](=O)[O-])cc1", "relative_enthalpy_kcal_per_mol": 0.0}
{"isomer": "NC[C@@H]1CCC=C1c1ccc([N+](=O)[O-])cc1", "relative_enthalpy_kcal_per_mol": 1.3}
{"isomer": "NCC1=CCC[C@@H]1c1ccc([N+](=O)[O-])cc1", "relative_enthalpy_kcal_per_mol": 3.3}
{"isomer": "NC/C=C/[C@@H]1C[C@H]1c1ccc([N+](=O)[O-])cc1", "relative_enthalpy_kcal_per_mol": 26.7}
{"isomer": "NC/C=C(/c1ccc([N+](=O)[O-])cc1)C1CC1", "relative_enthalpy_kcal_per_mol": 27.4}
{"isomer": "CN(C)C1=C[C@@H](c2ccc([N+](=O)[O-])cc2)C1", "relative_enthalpy_kcal_per_mol": 30.1}
{"isomer": "CN(C)[C@@H]1C=C(c2ccc([N+](=O)[O-])cc2)C1", "relative_enthalpy_kcal_per_mol": 34.0}
{"isomer": "O=[N+]([O-])c1ccc([C@@H]2C[N@@]2C2CCC2)cc1", "relative_enthalpy_kcal_per_mol": 37.5}

C13H18ClNO3S (±0.3 kcal/mol):

{"isomer": "C[C@@H](CCl)c1ccoc1NC(=O)O[C@H]1CCCSC1", "relative_enthalpy_kcal_per_mol": 0.0}
{"isomer": "C[C@@H](CCl)c1ccoc1NC(=O)O[C@@H]1CCCSC1", "relative_enthalpy_kcal_per_mol": 0.3}

C12H12O3 (±0.2 kcal/mol):

{"isomer": "O=C(/C=C(\\O)c1ccccc1)C[C@@H]1CO1", "relative_enthalpy_kcal_per_mol": 0.0}
{"isomer": "O=C(/C=C(/O)c1ccccc1)C[C@@H]1CO1", "relative_enthalpy_kcal_per_mol": 13.8}